## Bond strengths, computed (isolated molecules, 298.15 K, ±0.5 kcal/mol)

### CC#CC1CCCCC1

bond  radicals formed         bond dissociation enthalpy (kcal/mol)
C-H   CC#C[C]1CCCCC1 + [H]    86.9
C-H   [CH2]C#CC1CCCCC1 + [H]  90.4
C-H   CC#CC1C[CH]CCC1 + [H]   98.7
C-H   CC#CC1CC[CH]CC1 + [H]   98.9
C-H   CC#CC1[CH]CCCC1 + [H]   99.7
C-C   [C]#CC + [CH]1CCCCC1    123.4
C-C   [CH3] + [C]#CC1CCCCC1   124.6

### CC1CCC(Br)CC1

bond  radicals formed          bond dissociation enthalpy (kcal/mol)
C-Br  CC1CC[CH]CC1 + [Br]      72.4
C-C   [CH3] + BrC1CC[CH]CC1    89.6
C-H   CC1C[CH]C(Br)CC1 + [H]   96.1
C-H   C[C]1CCC(Br)CC1 + [H]    97.4
C-H   CC1CC[C](Br)CC1 + [H]    97.6
C-H   CC1[CH]CC(Br)CC1 + [H]   99.3
C-H   [CH2]C1CCC(Br)CC1 + [H]  101.9

### CC1CCC(C)CC1

bond  radicals formed         bond dissociation enthalpy (kcal/mol)
C-C   [CH3] + CC1CC[CH]CC1    89.3
C-H   C[C]1CCC(C)CC1 + [H]    97.3
C-H   CC1[CH]CC(C)CC1 + [H]   99.2
C-H   [CH2]C1CCC(C)CC1 + [H]  101.7

### CC1CCC(CO)CC1

bond  radicals formed          bond dissociation enthalpy (kcal/mol)
C-C   CC1CC[CH]CC1 + [CH2]O    85.9
C-C   [CH3] + OCC1CC[CH]CC1    89.4
C-O   [CH2]C1CCC(C)CC1 + [OH]  94.1
C-H   CC1CCC([CH]O)CC1 + [H]   95.2
C-H   C[C]1CCC(CO)CC1 + [H]    97.3
C-H   CC1CC[C](CO)CC1 + [H]    97.5
C-H   CC1C[CH]C(CO)CC1 + [H]   98.8
C-H   CC1[CH]CC(CO)CC1 + [H]   99.2
C-H   [CH2]C1CCC(CO)CC1 + [H]  101.7
O-H   CC1CCC(C[O])CC1 + [H]    104.4

### CCC1CCC(S)CC1

bond  radicals formed           bond dissociation enthalpy (kcal/mol)
C-S   CCC1CC[CH]CC1 + [SH]      75.2
S-H   CCC1CCC([S])CC1 + [H]     87.7
C-C   [CH2]C + SC1CC[CH]CC1     87.9
C-C   [CH3] + [CH2]C1CCC(S)CC1  89.5
C-H   CCC1CC[C](S)CC1 + [H]     93.3
C-H   CC[C]1CCC(S)CC1 + [H]     97.5
C-H   C[CH]C1CCC(S)CC1 + [H]    98.7
C-H   CCC1[CH]CC(S)CC1 + [H]    98.9
C-H   CCC1C[CH]C(S)CC1 + [H]    100.3
C-H   [CH2]CC1CCC(S)CC1 + [H]   100.9

### CCC1CCCCC1

bond  radicals formed        bond dissociation enthalpy (kcal/mol)
C-C   [CH2]C + [CH]1CCCCC1   87.7
C-C   [CH3] + [CH2]C1CCCCC1  89.0
C-H   CC[C]1CCCCC1 + [H]     97.3
C-H   C[CH]C1CCCCC1 + [H]    98.6
C-H   CCC1C[CH]CCC1 + [H]    98.9
C-H   CCC1[CH]CCCC1 + [H]    99.0
C-H   CCC1CC[CH]CC1 + [H]    99.0
C-H   [CH2]CC1CCCCC1 + [H]   101.2